Conformers (computed, gas phase, atoms numbered as in the SMILES, hydrogens last, ±0.1 kcal/mol):

CN(N)C1C[C@H](C(=O)O)[C@@H](C(=O)O)C1

conformer	shape	energy above the lowest (kcal/mol)
1	C1-N2-N3-H18 75°; C1-N2-C4-C5 172°; C5-C6-C7-O8 -77°; C6-C7-O9-H24 -178°; C6-C10-C11-O12 -116°	0.00
2	C1-N2-N3-H18 38°; C1-N2-C4-C5 178°; C5-C6-C7-O8 -148°; C6-C7-O9-H24 177°; C6-C10-C11-O12 114°; hydrogen bond O13-H···O8 1.85 Å	0.43
3	C1-N2-N3-H18 -77°; C1-N2-C4-C5 59°; C5-C6-C7-O8 -110°; C6-C7-O9-H24 -179°; C6-C10-C11-O12 -15°	0.46
4	C1-N2-N3-H18 -85°; C1-N2-C4-C5 163°; C5-C6-C7-O8 -6°; C6-C7-O9-H24 1°; C6-C10-C11-O12 -36°; hydrogen bond O9-H···O12 1.89 Å	1.05
5	C1-N2-N3-H18 86°; C1-N2-C4-C5 68°; C5-C6-C7-O8 -5°; C6-C7-O9-H24 0°; C6-C10-C11-O12 133°; hydrogen bond N3-H···O12 2.29 Å	1.28

CN(N)[C@H]1C[C@@H](C(=O)O)[C@@H](C(=O)O)C1

conformer	shape	energy above the lowest (kcal/mol)
1	C1-N2-N3-H18 -76°; C1-N2-C4-C5 59°; C5-C6-C7-O8 159°; C6-C7-O9-H24 -179°; C6-C10-C11-O12 17°	0.00
2	C1-N2-N3-H18 -86°; C1-N2-C4-C5 172°; C5-C6-C7-O8 -154°; C6-C7-O9-H24 2°; C6-C10-C11-O12 -95°	0.74
3	C1-N2-N3-H18 38°; C1-N2-C4-C5 60°; C5-C6-C7-O8 -14°; C6-C7-O9-H24 178°; C6-C10-C11-O12 -142°	0.94
4	C1-N2-N3-H18 39°; C1-N2-C4-C5 61°; C5-C6-C7-O8 152°; C6-C7-O9-H24 -177°; C6-C10-C11-O12 -143°	1.33
5	C1-N2-N3-H18 -77°; C1-N2-C4-C5 -50°; C5-C6-C7-O8 145°; C6-C7-O9-H24 -178°; C6-C10-C11-O12 37°	1.65

CN(N)[C@@H]1C[C@@H](C(=O)O)[C@@H](C(=O)O)C1

conformer	shape	energy above the lowest (kcal/mol)
1	C1-N2-N3-H18 39°; C1-N2-C4-C5 -178°; C5-C6-C7-O8 93°; C6-C7-O9-H24 178°; C6-C10-C11-O12 143°	0.00
2	C1-N2-N3-H18 -76°; C1-N2-C4-C5 174°; C5-C6-C7-O8 86°; C6-C7-O9-H24 176°; C6-C10-C11-O12 136°	0.47
3	C1-N2-N3-H18 -157°; C1-N2-C4-C5 172°; C5-C6-C7-O8 71°; C6-C7-O9-H24 178°; C6-C10-C11-O12 131°	1.55
4	C1-N2-N3-H18 -157°; C1-N2-C4-C5 172°; C5-C6-C7-O8 -106°; C6-C7-O9-H24 -179°; C6-C10-C11-O12 133°	2.11
5	C1-N2-N3-H18 -83°; C1-N2-C4-C5 -62°; C5-C6-C7-O8 49°; C6-C7-O9-H24 -178°; C6-C10-C11-O12 -66°	3.30

COc1ccc(/C=C/[C@H](C=O)CC(=O)O)cc1

conformer	shape	energy above the lowest (kcal/mol)
1	C1-O2-C3-C4 -1°; C5-C6-C7-C8 175°; C7-C8-C9-C10 -110°; C8-C9-C10-O11 -110°; C8-C9-C12-C13 -174°	0.00
2	C1-O2-C3-C4 -180°; C5-C6-C7-C8 164°; C7-C8-C9-C10 -110°; C8-C9-C10-O11 -111°; C8-C9-C12-C13 -174°	0.19
3	C1-O2-C3-C4 180°; C5-C6-C7-C8 161°; C7-C8-C9-C10 -125°; C8-C9-C10-O11 -123°; C8-C9-C12-C13 -74°	0.68
4	C1-O2-C3-C4 179°; C5-C6-C7-C8 -8°; C7-C8-C9-C10 30°; C8-C9-C10-O11 -124°; C8-C9-C12-C13 -65°	0.93
5	C1-O2-C3-C4 -180°; C5-C6-C7-C8 -164°; C7-C8-C9-C10 27°; C8-C9-C10-O11 -116°; C8-C9-C12-C13 -170°	1.04

COc1ccc(/C=C\[C@H](C=O)CC(=O)O)cc1

conformer	shape	energy above the lowest (kcal/mol)
1	C1-O2-C3-C4 0°; C5-C6-C7-C8 -48°; C7-C8-C9-C10 -98°; C8-C9-C10-O11 -122°; C8-C9-C12-C13 -74°	0.00
2	C1-O2-C3-C4 1°; C5-C6-C7-C8 -140°; C7-C8-C9-C10 -109°; C8-C9-C10-O11 -108°; C8-C9-C12-C13 -175°	0.20
3	C1-O2-C3-C4 -180°; C5-C6-C7-C8 -41°; C7-C8-C9-C10 -121°; C8-C9-C10-O11 -112°; C8-C9-C12-C13 -174°	0.39
4	C1-O2-C3-C4 1°; C5-C6-C7-C8 -44°; C7-C8-C9-C10 -124°; C8-C9-C10-O11 -149°; C8-C9-C12-C13 64°	1.12
5	C1-O2-C3-C4 178°; C5-C6-C7-C8 -137°; C7-C8-C9-C10 30°; C8-C9-C10-O11 -147°; C8-C9-C12-C13 -68°	1.63

CS/C=C/C=C/C=C/C(F)(F)F

conformer	shape	energy above the lowest (kcal/mol)
1	C1-S2-C3-C4 158°; C3-C4-C5-C6 179°; C5-C6-C7-C8 179°; C7-C8-C9-F10 120°	0.00
2	C1-S2-C3-C4 180°; C3-C4-C5-C6 -180°; C5-C6-C7-C8 -180°; C7-C8-C9-F10 0°	0.04
3	C1-S2-C3-C4 152°; C3-C4-C5-C6 -27°; C5-C6-C7-C8 -180°; C7-C8-C9-F10 -120°	2.88
4	C1-S2-C3-C4 -163°; C3-C4-C5-C6 179°; C5-C6-C7-C8 -27°; C7-C8-C9-F10 121°	3.10